Relaxed molecules, calculated positions (Å). Atoms in no particular order

C1: at (-0.980, -1.301, 2.858)
H2: at (2.527, -0.536, -1.124)
S3: at (-0.241, 0.281, 2.592)
C4: at (1.871, 0.319, -0.939)
H5: at (-2.177, 0.489, -3.165)
C6: at (-0.126, 0.344, -2.703)
H7: at (-1.301, -1.310, 3.897)
H8: at (-1.097, 1.181, -4.373)
C9: at (0.149, 0.263, 0.885)
H10: at (2.194, 0.249, 1.249)
C11: at (1.419, 0.267, 0.492)
O12: at (-1.256, 1.273, 2.795)
H13: at (-0.691, 0.303, 0.203)
H14: at (-1.252, -0.570, -4.231)
H15: at (-0.240, -2.074, 2.676)
C16: at (-1.220, 0.361, -3.669)
H17: at (2.498, 1.204, -1.069)
O18: at (0.978, 0.329, 3.344)
C19: at (0.787, 0.332, -1.915)
H20: at (-1.838, -1.406, 2.198)

Bonds of each atom but hydrogen, with their lengths:
C1: S3 1.766, H7 1.087, H15 1.085, H20 1.088
S3: C1 1.766, C9 1.751, O12 1.434, O18 1.433
C4: H2 1.093, C11 1.502, H17 1.092, C19 1.459
C6: C16 1.460, C19 1.206
C9: S3 1.751, C11 1.329, H13 1.083
C11: C4 1.502, C9 1.329, H10 1.084
O12: S3 1.434
C16: H5 1.089, C6 1.460, H8 1.088, H14 1.088
O18: S3 1.433
C19: C4 1.459, C6 1.206

Double bonds: S3=O12, S3=O18, C9=C11
Triple bond: C6#C19

SMILES: CC#CC/C=C/S(C)(=O)=O

Atoms in the order of the SMILES: C16, C6, C19, C4, C11, C9, S3, C1, O12, O18

O1: at (-1.013, -1.434, -1.544)
C2: at (0.291, -0.397, 0.221)
H3: at (0.937, -0.992, -1.727)
H4: at (0.477, -1.311, 0.768)
H5: at (-0.105, 0.430, -1.702)
H6: at (1.618, 0.734, 1.596)
H7: at (-1.180, 1.267, 0.401)
H8: at (-1.778, -1.141, -1.046)
C9: at (-0.488, 0.650, 0.953)
H10: at (1.275, 1.597, 0.023)
C11: at (0.976, 0.843, 0.736)
C12: at (0.060, -0.556, -1.252)
Cl13: at (-1.067, 0.310, 2.573)

Bonds of each atom but hydrogen, with their lengths:
O1: H8 0.959, C12 1.417
C2: H4 1.081, C9 1.496, C11 1.507, C12 1.499
C9: C2 1.496, H7 1.079, C11 1.493, Cl13 1.754
C11: C2 1.507, H6 1.079, C9 1.493, H10 1.080
C12: O1 1.417, C2 1.499, H3 1.089, H5 1.096
Cl13: C9 1.754

SMILES: OC[C@H]1C[C@@H]1Cl

Atoms in the order of the SMILES: O1, C12, C2, C11, C9, Cl13

H1: at (0.961, 4.439, -2.693)
H2: at (1.332, 1.048, 1.375)
H3: at (-0.826, 0.896, -0.818)
H4: at (-1.410, -1.573, -1.050)
C5: at (-1.111, -1.678, -0.016)
H6: at (-0.951, 1.644, 2.182)
H7: at (-1.159, 2.771, 0.756)
C8: at (-1.798, -5.241, 0.215)
C9: at (-0.526, 0.722, 0.205)
C10: at (1.362, 2.407, -0.278)
C11: at (-0.667, -0.644, 0.706)
C12: at (1.429, 3.831, -1.943)
H13: at (-2.484, -5.260, 1.057)
H14: at (3.585, 4.060, -2.033)
O15: at (-1.676, -3.911, -0.298)
C16: at (2.674, 2.682, -0.496)
H17: at (3.504, 2.272, 0.051)
H18: at (-0.386, -0.833, 1.739)
C19: at (-0.706, 1.879, 1.156)
C20: at (2.716, 3.615, -1.584)
C21: at (-1.205, -3.017, 0.590)
H22: at (-2.181, -5.837, -0.606)
O23: at (0.585, 3.103, -1.156)
O24: at (-0.907, -3.305, 1.724)
C25: at (0.671, 1.538, 0.675)
H26: at (-0.829, -5.611, 0.540)

Bonds of each atom but hydrogen, with their lengths:
C5: H4 1.081, C11 1.337, C21 1.473
C8: H13 1.086, O15 1.431, H22 1.084, H26 1.087
C9: H3 1.080, C11 1.462, C19 1.508, C25 1.523
C10: C16 1.358, O23 1.363, C25 1.463
C11: C5 1.337, C9 1.462, H18 1.087
C12: H1 1.073, C20 1.353, O23 1.364
O15: C8 1.431, C21 1.345
C16: C10 1.358, H17 1.075, C20 1.434
C19: H6 1.081, H7 1.077, C9 1.508, C25 1.498
C20: C12 1.353, H14 1.075, C16 1.434
C21: C5 1.473, O15 1.345, O24 1.207
O23: C10 1.363, C12 1.364
O24: C21 1.207
C25: H2 1.080, C9 1.523, C10 1.463, C19 1.498

Double bonds: C5=C11, C21=O24
Aromatic bonds: C10:C16, C10:O23, C12:C20, C12:O23, C16:C20

SMILES: COC(=O)/C=C/[C@H]1C[C@@H]1c1ccco1

Atoms in the order of the SMILES: C8, O15, C21, O24, C5, C11, C9, C19, C25, C10, C16, C20, C12, O23

H1: at (-0.948, -2.347, 0.443)
C2: at (1.635, -0.267, -0.388)
H3: at (2.651, -0.361, -0.745)
H4: at (1.860, 1.768, 0.118)
H5: at (-1.785, -0.223, 1.429)
C6: at (-1.060, -0.169, 0.629)
H7: at (-2.219, 1.496, -0.223)
H8: at (-0.344, 1.889, 1.262)
C9: at (-0.185, 1.111, 0.527)
H10: at (1.253, -2.409, -0.583)
C11: at (-1.347, 0.888, -0.396)
C12: at (0.819, -1.462, -0.294)
Cl13: at (-1.112, 0.593, -2.097)
C14: at (1.193, 0.919, 0.067)
C15: at (-0.410, -1.429, 0.253)

Bonds of each atom but hydrogen, with their lengths:
C2: H3 1.081, C12 1.450, C14 1.345
C6: H5 1.081, C9 1.554, C11 1.500, C15 1.467
C9: C6 1.554, H8 1.082, C11 1.501, C14 1.465
C11: C6 1.500, H7 1.077, C9 1.501, Cl13 1.742
C12: C2 1.450, H10 1.081, C15 1.346
Cl13: C11 1.742
C14: C2 1.345, H4 1.081, C9 1.465
C15: H1 1.081, C6 1.467, C12 1.346

Double bonds: C2=C14, C12=C15

SMILES: Cl[C@@H]1[C@@H]2C=CC=C[C@H]12

Atoms in the order of the SMILES: Cl13, C11, C9, C14, C2, C12, C15, C6

O1: at (-1.383, 1.402, -0.733)
H2: at (2.032, 1.253, 2.664)
H3: at (-0.301, -1.208, -1.752)
H4: at (0.112, 1.882, 1.137)
H5: at (4.029, -0.173, 0.251)
O6: at (1.824, 0.065, -0.263)
C7: at (-2.100, -0.490, -2.651)
C8: at (2.298, 0.194, 0.840)
O9: at (-0.712, -1.259, 1.310)
O10: at (3.607, 0.053, 1.089)
H11: at (1.466, -0.407, 2.674)
C12: at (-0.580, -0.127, 0.903)
C13: at (-1.125, 0.249, -0.477)
H14: at (-0.486, 1.115, 2.613)
C15: at (0.097, 0.957, 1.707)
H16: at (-1.767, -1.737, -0.945)
C17: at (-1.299, -0.890, -1.444)
C18: at (1.503, 0.506, 2.077)
H19: at (-1.765, 0.433, -3.116)
F20: at (-3.404, -0.336, -2.305)
F21: at (-2.047, -1.483, -3.577)

Bonds of each atom but hydrogen, with their lengths:
O1: C13 1.209
O6: C8 1.207
C7: C17 1.503, H19 1.086, F20 1.358, F21 1.359
C8: O6 1.207, O10 1.340, C18 1.503
O9: C12 1.210
O10: H5 0.965, C8 1.340
C12: O9 1.210, C13 1.531, C15 1.510
C13: O1 1.209, C12 1.531, C17 1.504
C15: H4 1.087, C12 1.510, H14 1.089, C18 1.522
C17: H3 1.092, C7 1.503, C13 1.504, H16 1.089
C18: H2 1.087, C8 1.503, H11 1.091, C15 1.522
F20: C7 1.358
F21: C7 1.359

Double bonds: O1=C13, O6=C8, O9=C12

SMILES: O=C(O)CCC(=O)C(=O)CC(F)F

Atoms in the order of the SMILES: O6, C8, O10, C18, C15, C12, O9, C13, O1, C17, C7, F21, F20

H1: at (-1.133, 1.258, 1.714)
H2: at (-0.694, 2.280, -0.297)
C3: at (-2.271, -0.295, 0.801)
N4: at (-2.908, 0.188, -0.330)
C5: at (-0.982, 0.505, 0.941)
C6: at (-2.087, 0.903, -1.182)
H7: at (1.799, -1.512, 2.795)
H8: at (2.993, -0.182, 2.774)
O9: at (-2.357, 1.258, -2.296)
H10: at (1.728, -0.043, -3.194)
C11: at (2.213, -0.688, 2.218)
C12: at (1.135, 0.289, 1.874)
O13: at (-0.547, -1.197, -1.454)
C14: at (1.641, -0.729, -2.355)
C15: at (-0.791, 1.206, -0.418)
H16: at (1.624, -1.753, -2.708)
H17: at (-3.784, -0.198, -0.646)
H18: at (2.496, -0.565, -1.703)
O19: at (1.165, 1.477, 2.045)
H20: at (2.624, -1.103, 1.299)
C21: at (0.375, -0.443, -1.613)
O22: at (0.375, 0.821, -1.126)
O23: at (-2.694, -1.129, 1.550)
O24: at (0.076, -0.349, 1.312)

Bonds of each atom but hydrogen, with their lengths:
C3: N4 1.385, C5 1.524, O23 1.198
N4: C3 1.385, C6 1.382, H17 1.008
C5: H1 1.090, C3 1.524, C15 1.541, O24 1.409
C6: N4 1.382, O9 1.200, C15 1.535
O9: C6 1.200
C11: H7 1.088, H8 1.083, C12 1.495, H20 1.089
C12: C11 1.495, O19 1.201, O24 1.358
O13: C21 1.202
C14: H10 1.087, H16 1.083, H18 1.088, C21 1.495
C15: H2 1.085, C5 1.541, C6 1.535, O22 1.417
O19: C12 1.201
C21: O13 1.202, C14 1.495, O22 1.355
O22: C15 1.417, C21 1.355
O23: C3 1.198
O24: C5 1.409, C12 1.358

Double bonds: C3=O23, C6=O9, C12=O19, O13=C21

SMILES: CC(=O)O[C@H]1C(=O)NC(=O)[C@H]1OC(C)=O

Atoms in the order of the SMILES: C14, C21, O13, O22, C15, C6, O9, N4, C3, O23, C5, O24, C12, C11, O19